Bond strengths (computed, isolated molecules, 298.15 K, machine-learned potential, ±0.6 kcal/mol):

COc1ccc2c(O)c[nH]c2c1

bond	radicals formed	bond dissociation enthalpy (kcal/mol)
C-H	COc1[c]c2[nH]cc(O)c2cc1 + hydrogen atom ([H])	113.9
C-H	COc1[c]cc2c(O)c[nH]c2c1 + hydrogen atom ([H])	113.5
C-O	COc1ccc2[c]c[nH]c2c1 + hydroxyl radical ([OH])	112.7
C-H	COc1c[c]c2c(O)c[nH]c2c1 + hydrogen atom ([H])	112.6
C-H	COc1ccc2c(O)[c][nH]c2c1 + hydrogen atom ([H])	111.2
C-O	methoxy radical (C[O]) + Oc1c[nH]c2c[c]ccc12	101.4
C-H	[CH2]Oc1ccc2c(O)c[nH]c2c1 + hydrogen atom ([H])	97.2
N-H	COc1ccc2c(c1)[N]C=C2O + hydrogen atom ([H])	82.2
O-H	COc1ccc2c([O])c[nH]c2c1 + hydrogen atom ([H])	74.2
C-O	methyl radical ([CH3]) + [O]c1ccc2c(O)c[nH]c2c1	59.0

COc1ccc2c(OC)c[nH]c2c1

bond	radicals formed	bond dissociation enthalpy (kcal/mol)
C-H	COc1[c]c2[nH]cc(OC)c2cc1 + hydrogen atom ([H])	113.9
C-H	COc1c[c]c2c(OC)c[nH]c2c1 + hydrogen atom ([H])	113.9
C-H	COc1[c]cc2c(OC)c[nH]c2c1 + hydrogen atom ([H])	113.5
C-H	COc1ccc2c(OC)[c][nH]c2c1 + hydrogen atom ([H])	113.4
C-O	COc1ccc2[c]c[nH]c2c1 + methoxy radical (C[O])	104.7
C-O	methoxy radical (C[O]) + COc1c[nH]c2c[c]ccc12	101.3
C-H	[CH2]Oc1c[nH]c2cc(OC)ccc12 + hydrogen atom ([H])	97.6
C-H	[CH2]Oc1ccc2c(OC)c[nH]c2c1 + hydrogen atom ([H])	97.1
N-H	COC1=C[N]c2cc(OC)ccc21 + hydrogen atom ([H])	82.8
C-O	methyl radical ([CH3]) + COc1c[nH]c2cc([O])ccc12	59.7
C-O	COc1ccc2c([O])c[nH]c2c1 + methyl radical ([CH3])	53.3

COc1ccc2c(S)c[nH]c2c1

bond	radicals formed	bond dissociation enthalpy (kcal/mol)
C-H	COc1ccc2c(S)[c][nH]c2c1 + hydrogen atom ([H])	117.0
C-H	COc1c[c]c2c(S)c[nH]c2c1 + hydrogen atom ([H])	113.8
C-H	COc1[c]c2[nH]cc(S)c2cc1 + hydrogen atom ([H])	113.3
C-H	COc1[c]cc2c(S)c[nH]c2c1 + hydrogen atom ([H])	112.7
C-O	methoxy radical (C[O]) + Sc1c[nH]c2c[c]ccc12	100.9
C-H	[CH2]Oc1ccc2c(S)c[nH]c2c1 + hydrogen atom ([H])	97.1
C-S	COc1ccc2[c]c[nH]c2c1 + sulfanyl radical ([SH])	94.9
N-H	COc1ccc2c(c1)[N]C=C2S + hydrogen atom ([H])	84.7
S-H	COc1ccc2c([S])c[nH]c2c1 + hydrogen atom ([H])	73.9
C-O	methyl radical ([CH3]) + [O]c1ccc2c(S)c[nH]c2c1	60.2

COc1ccc2cc[nH]c2c1

bond	radicals formed	bond dissociation enthalpy (kcal/mol)
C-H	COc1ccc2[c]c[nH]c2c1 + hydrogen atom ([H])	119.8
C-H	COc1ccc2c[c][nH]c2c1 + hydrogen atom ([H])	119.3
C-H	COc1[c]c2[nH]ccc2cc1 + hydrogen atom ([H])	113.8
C-H	COc1[c]cc2cc[nH]c2c1 + hydrogen atom ([H])	113.3
C-H	COc1c[c]c2cc[nH]c2c1 + hydrogen atom ([H])	113.0
C-O	methoxy radical (C[O]) + [c]1ccc2cc[nH]c2c1	101.3
C-H	[CH2]Oc1ccc2cc[nH]c2c1 + hydrogen atom ([H])	97.2
N-H	COc1ccc2c(c1)[N]C=C2 + hydrogen atom ([H])	89.8
C-O	methyl radical ([CH3]) + [O]c1ccc2cc[nH]c2c1	59.9

CS(=O)(=O)c1c[nH]c2cc(C#N)ccc12

bond	radicals formed	bond dissociation enthalpy (kcal/mol)
C-C	CS(=O)(=O)c1c[nH]c2c[c]ccc12 + [C]#N	134.0
C-H	CS(=O)(=O)c1[c][nH]c2cc(C#N)ccc12 + hydrogen atom ([H])	121.8
C-H	CS(=O)(=O)c1c[nH]c2[c]c(C#N)ccc12 + hydrogen atom ([H])	115.6
C-H	CS(=O)(=O)c1c[nH]c2cc(C#N)c[c]c12 + hydrogen atom ([H])	115.2
C-H	CS(=O)(=O)c1c[nH]c2cc(C#N)[c]cc12 + hydrogen atom ([H])	115.1
C-H	[CH2]S(=O)(=O)c1c[nH]c2cc(C#N)ccc12 + hydrogen atom ([H])	104.1
N-H	CS(=O)(=O)C1=C[N]c2cc(C#N)ccc21 + hydrogen atom ([H])	98.1
C-S	C[S](=O)=O + N#Cc1ccc2[c]c[nH]c2c1	91.1
C-S	methyl radical ([CH3]) + N#Cc1ccc2c([S](=O)=O)c[nH]c2c1	72.7

CS(=O)(=O)c1c[nH]c2cc(C3CC3)ccc12

bond	radicals formed	bond dissociation enthalpy (kcal/mol)
C-H	CS(=O)(=O)c1[c][nH]c2cc(C3CC3)ccc12 + hydrogen atom ([H])	121.5
C-H	CS(=O)(=O)c1c[nH]c2cc(C3CC3)c[c]c12 + hydrogen atom ([H])	114.3
C-H	CS(=O)(=O)c1c[nH]c2[c]c(C3CC3)ccc12 + hydrogen atom ([H])	113.6
C-C	CS(=O)(=O)c1c[nH]c2c[c]ccc12 + [CH]1CC1	113.0
C-H	CS(=O)(=O)c1c[nH]c2cc(C3CC3)[c]cc12 + hydrogen atom ([H])	112.6
C-H	CS(=O)(=O)c1c[nH]c2cc(C3[CH]C3)ccc12 + hydrogen atom ([H])	108.4
C-H	[CH2]S(=O)(=O)c1c[nH]c2cc(C3CC3)ccc12 + hydrogen atom ([H])	103.9
C-H	CS(=O)(=O)c1c[nH]c2cc([C]3CC3)ccc12 + hydrogen atom ([H])	97.1
N-H	CS(=O)(=O)C1=C[N]c2cc(C3CC3)ccc21 + hydrogen atom ([H])	94.2
C-S	C[S](=O)=O + [c]1c[nH]c2cc(C3CC3)ccc12	92.4
C-S	methyl radical ([CH3]) + O=[S](=O)c1c[nH]c2cc(C3CC3)ccc12	72.2